# Enthalpies of isomers, computed (gas phase, 298.15 K)

## C14H27N (±0.2 kcal/mol)

{"isomer": "CC(C)(C)[C@@H]1C[C@@H](N)[C@@H]2CCCCC[C@H]21", "enthalpy_above_the_lowest_of_these_kcal_per_mol": 0.0}
{"isomer": "CC(C)(C)[C@@H]1C[C@@H](N)[C@@H]2CCCCC[C@@H]21", "enthalpy_above_the_lowest_of_these_kcal_per_mol": 4.9}
{"isomer": "CC(C)(C)[C@@H]1C[C@@H](N)[C@H]2CCCCC[C@@H]21", "enthalpy_above_the_lowest_of_these_kcal_per_mol": 6.3}
{"isomer": "CC(C)(C)[C@@H]1C[C@H](N)[C@@H]2CCCCC[C@@H]21", "enthalpy_above_the_lowest_of_these_kcal_per_mol": 6.3}

## C8H11NS2 (±0.2 kcal/mol)

{"isomer": "C=C[C@@H](SC)S/C=C\\CC#N", "enthalpy_above_the_lowest_of_these_kcal_per_mol": 0.0}
{"isomer": "C=C[C@@H](SC)S/C=C/CC#N", "enthalpy_above_the_lowest_of_these_kcal_per_mol": 0.2}

## C6H9NO3 (±0.2 kcal/mol)

{"isomer": "C[C@@H](O)/C=C/C(=O)C(N)=O", "enthalpy_above_the_lowest_of_these_kcal_per_mol": 0.0}
{"isomer": "C[C@@H](O)/C=C\\C(=O)C(N)=O", "enthalpy_above_the_lowest_of_these_kcal_per_mol": 0.9}

## C16H24N4O2S2 (±0.3 kcal/mol)

{"isomer": "C=C[C@@H]1CC[C@@]2(S(=O)(=O)c3ccc(NN)cc3S)[C@@H](NN)CC[C@@H]12", "enthalpy_above_the_lowest_of_these_kcal_per_mol": 0.0}
{"isomer": "C=C[C@@H]1CC[C@@]2(S(=O)(=O)c3ccc(NN)cc3S)[C@@H]1CC[C@H]2NN", "enthalpy_above_the_lowest_of_these_kcal_per_mol": 4.4}
{"isomer": "C=C[C@@H]1CC[C@@]2(S(=O)(=O)c3ccc(NN)cc3S)[C@H](NN)CC[C@@H]12", "enthalpy_above_the_lowest_of_these_kcal_per_mol": 4.9}
{"isomer": "C=C[C@@H]1CC[C@]2(S(=O)(=O)c3ccc(NN)cc3S)[C@@H](NN)CC[C@@H]12", "enthalpy_above_the_lowest_of_these_kcal_per_mol": 18.4}

## C10H8N2O (±0.6 kcal/mol)

{"isomer": "Oc1cnc(-c2ccccc2)cn1", "enthalpy_above_the_lowest_of_these_kcal_per_mol": 0.0}
{"isomer": "O=C(c1ccccc1)n1ccnc1", "enthalpy_above_the_lowest_of_these_kcal_per_mol": 2.7}
{"isomer": "N#Cc1c[nH]c2cc(CO)ccc12", "enthalpy_above_the_lowest_of_these_kcal_per_mol": 4.9}
{"isomer": "N#Cc1ccc2c(CO)c[nH]c2c1", "enthalpy_above_the_lowest_of_these_kcal_per_mol": 5.4}
{"isomer": "c1ncc2c3c(ccc2n1)CCO3", "enthalpy_above_the_lowest_of_these_kcal_per_mol": 6.4}
{"isomer": "C[C@@](O)(C#N)c1ccc(C#N)cc1", "enthalpy_above_the_lowest_of_these_kcal_per_mol": 14.5}
{"isomer": "N#CCCC(=C=O)c1ccncc1", "enthalpy_above_the_lowest_of_these_kcal_per_mol": 29.6}
{"isomer": "C#C[C@@H]1NC(=O)[C@H]1c1ccncc1", "enthalpy_above_the_lowest_of_these_kcal_per_mol": 54.5}

## C7H8 (±0.3 kcal/mol)

{"isomer": "C#C/C=C/C(=C)C", "enthalpy_above_the_lowest_of_these_kcal_per_mol": 0.0}
{"isomer": "C#CC/C=C/C=C", "enthalpy_above_the_lowest_of_these_kcal_per_mol": 5.6}
{"isomer": "C#CC(=C)C1CC1", "enthalpy_above_the_lowest_of_these_kcal_per_mol": 13.5}
{"isomer": "C#CCC1=CCC1", "enthalpy_above_the_lowest_of_these_kcal_per_mol": 16.1}
{"isomer": "C#CCC#CCC", "enthalpy_above_the_lowest_of_these_kcal_per_mol": 20.7}
{"isomer": "C=CC1=C[C@@H]1C=C", "enthalpy_above_the_lowest_of_these_kcal_per_mol": 21.5}

## C7H10F3NO3 (±0.2 kcal/mol)

{"isomer": "O=C(O)[C@@H]1C[C@@H](OC(F)(F)F)CCN1", "enthalpy_above_the_lowest_of_these_kcal_per_mol": 0.0}
{"isomer": "O=C(O)[C@@H]1C[C@H](OC(F)(F)F)CCN1", "enthalpy_above_the_lowest_of_these_kcal_per_mol": 0.2}

## C11H16O2 (±0.2 kcal/mol)

{"isomer": "C=CO[C@@H](/C=C/CC(C)=O)C(=C)C", "enthalpy_above_the_lowest_of_these_kcal_per_mol": 0.0}
{"isomer": "C=CO[C@@H](/C=C\\CC(C)=O)C(=C)C", "enthalpy_above_the_lowest_of_these_kcal_per_mol": 1.2}